# Tautomers, calculated (isolated molecules, 298.15 K, ±0.8 kcal/mol)

tautomer A: tautomer B, ΔH (A to B) (kcal/mol), ΔG (A to B) (kcal/mol), B at equilibrium (%)
OC(O)C=Nc1cccc(Cc2ccccc2)c1: O=C(O)CNc1cccc(Cc2ccccc2)c1, -22.0, -21.1, >99
OC(O)=CNc1cccc(Cc2ccccc2)c1: O=C(O)CNc1cccc(Cc2ccccc2)c1, -22.1, -21.4, >99